## Electron affinities of radicals (calculated, isolated molecules, 298.15 K, ±0.02 eV)

| radical | anion | electron affinity (eV) |
| --- | --- | --- |
| C=COC(=O)[CH]O | C=COC(=O)[CH-]O | 1.582 |
| Cn1c([NH])nnc1O | Cn1c([NH-])nnc1O | 1.744 |
| Cn1c(N)nnc1[O] | Cn1c(N)nnc1[O-] | 2.097 |
| O=CCC=CC(=O)[CH]F | O=CCC=CC(=O)[CH-]F | 2.223 |
| C=COC(=O)C[O] | C=COC(=O)C[O-] | 2.581 |
| O=C[CH]C=CC(=O)CF | O=C[CH-]C=CC(=O)CF | 2.808 |
| C=CCC([S])=NO | C=CCC([S-])=NO | 3.055 |